A relaxed molecule: calculated positions (Å); atoms in the order of the SMILES, hydrogens last

**C=CC[C@@H]1COC(=O)[C@@H]1C1CCC1**

atom x y z
C1 0.196 -3.829 -1.434
C2 0.070 -3.019 -0.385
C3 0.339 -1.547 -0.412
C4 -0.922 -0.726 -0.121
C5 -1.937 -0.839 -1.256
O6 -1.540 0.151 -2.223
C7 -0.804 1.114 -1.615
O8 -0.350 2.048 -2.211
C9 -0.670 0.786 -0.138
C10 0.607 1.308 0.474
C11 0.755 2.830 0.695
C12 1.473 2.517 2.027
C13 0.823 1.116 1.992
H14 -0.013 -4.886 -1.358
H15 0.523 -3.452 -2.395
H16 -0.260 -3.430 0.565
H17 0.746 -1.265 -1.386
H18 1.094 -1.304 0.337
H19 -1.359 -1.052 0.824
H20 -2.950 -0.610 -0.921
H21 -1.928 -1.804 -1.755
H22 -1.518 1.279 0.354
H23 1.472 0.938 -0.079
H24 1.282 3.398 -0.065
H25 -0.219 3.289 0.869
H26 2.551 2.454 1.890
H27 1.261 3.153 2.883
H28 -0.134 1.115 2.518
H29 1.412 0.264 2.327

Double bonds: C1=C2, C7=O8